# Computed bond strengths of CC(=O)CC1CNC1=O (isolated molecules, 298.15 K, ±0.5 kcal/mol)

bond	radicals formed	bond dissociation enthalpy (kcal/mol)
C-C	acetyl radical (C[C]=O) + [CH2]C1CNC1=O	84.0
C-C	methyl radical ([CH3]) + O=[C]CC1CNC1=O	85.5
C-C	[CH2]C(C)=O + O=C1[CH]CN1	86.2
C-H	CC(=O)[CH]C1CNC1=O + hydrogen atom ([H])	93.1
C-H	[CH2]C(=O)CC1CNC1=O + hydrogen atom ([H])	96.4
C-H	CC(=O)C[C]1CNC1=O + hydrogen atom ([H])	98.0
C-H	CC(=O)CC1[CH]NC1=O + hydrogen atom ([H])	98.3
N-H	CC(=O)CC1C[N]C1=O + hydrogen atom ([H])	108.7